Computed isomers (isolated molecules, 298.15 K, ±1.1 kJ/mol)

**C10H11N5O3S**

isomer                               enthalpy above the lowest of these (kJ/mol)
COc1nnn(/C=C\C[C@@H]2Oc3ncoc3CS2)n1  3
COc1nnn(/C=C/C[C@@H]2Oc3ncoc3CS2)n1  0

**C9H14N2O2**

isomer                                 enthalpy above the lowest of these (kJ/mol)
NC(=O)[C@@H]1[C@@H]2CCCC[C@@]12/C=N\O  128
NC(=O)[C@@H]1[C@@H]2CCCC[C@@]12/C=N/O  124
NC(=O)[C@@H]1[C@@H]2CCCC[C@]12/C=N/O   0
NC(=O)[C@@H]1[C@@H]2CCCC[C@]12/C=N\O   0